Tautomeric equilibria, computed (gas phase, 298.15 K, ±2 kJ/mol):

tautomer A: tautomer B | ΔH (A to B) (kJ/mol) | ΔG (A to B) (kJ/mol)
CC(C)c1cccc(Br)n1: CC(C)=C1C=CC=C(Br)N1 | 101 | 96
CC(O)C(=O)OCC(F)(F)F: C=C(O)C(O)OCC(F)(F)F | 103 | 104
CC(O)C(=O)OCC(F)(F)F: CC(O)=C(O)OCC(F)(F)F | 106 | 106
CC(O)C(=O)OCC(F)(F)F: CC(=O)C(O)OCC(F)(F)F | 48 | 47
NC(=O)C1NC1c1ccco1: N=C(O)C1NC1c1ccco1 | 53 | 54
NC(=O)C1NC1c1ccco1: NC(O)=C1NC1c1ccco1 | 165 | 162